## Calculated electron affinities of radicals (gas phase, 298.15 K, machine-learned potential, ±0.5 kcal/mol)

radical: anion; electron affinity (kcal/mol)
[C]#CC1CC(c2ccccc2)C(=O)O1: [C-]#CC1CC(c2ccccc2)C(=O)O1; 83.5
C#CC1C[C](c2ccccc2)C(=O)O1: C#CC1C[C-](c2ccccc2)C(=O)O1; 51.1
[C]#CC1CC(c2ccccc2)OC1=O: [C-]#CC1CC(c2ccccc2)OC1=O; 80.3
C#C[C]1CC(c2ccccc2)OC1=O: C#C[C-]1CC(c2ccccc2)OC1=O; 51.2
[C]#CC1CCC(=O)O1: [C-]#CC1CCC(=O)O1; 81.8
C#CC1C[CH]C(=O)O1: C#CC1C[CH-]C(=O)O1; 45.2
C=CC1C[C](Br)C(=O)O1: C=CC1C[C-](Br)C(=O)O1; 49.1
C=CC1C[C](C(=O)O)C(=O)O1: C=CC1C[C-](C(=O)O)C(=O)O1; 71.5
C=CC1CC(C([O])=O)C(=O)O1: C=CC1CC(C(=O)[O-])C(=O)O1; 93.1
C=C[C]1CC(C(=O)O)OC1=O: C=C[C-]1CC(C(=O)O)OC1=O; 56.3
C=CC1C[C](C(=O)O)OC1=O: C=CC1C[C-](C(=O)O)OC1=O; 44.1
C=CC1CC(C([O])=O)OC1=O: C=CC1CC(C(=O)[O-])OC1=O; 95.7